**Computed bond dissociation enthalpies (isolated molecules, 298.15 K, ±2 kJ/mol)**

**CN(CO)c1nncs1**

bond,radicals formed,bond dissociation enthalpy (kJ/mol)
C-H,CN(CO)c1nn[c]s1 + hydrogen atom ([H]),474.1
O-H,CN(C[O])c1nncs1 + hydrogen atom ([H]),453.6
C-N,C[N]CO + [c]1nncs1,436.9
C-H,CN([CH]O)c1nncs1 + hydrogen atom ([H]),390.1
C-H,[CH2]N(CO)c1nncs1 + hydrogen atom ([H]),388.7
C-O,[CH2]N(C)c1nncs1 + hydroxyl radical ([OH]),383.8
C-N,C[N]c1nncs1 + [CH2]O,325.1
C-N,methyl radical ([CH3]) + OC[N]c1nncs1,320.1

**CN(N)c1ccn[nH]1**

bond,radicals formed,bond dissociation enthalpy (kJ/mol)
C-H,CN(N)c1[c]cn[nH]1 + hydrogen atom ([H]),503.4
C-H,CN(N)c1c[c]n[nH]1 + hydrogen atom ([H]),487.8
C-H,[CH2]N(N)c1ccn[nH]1 + hydrogen atom ([H]),390.6
N-H,CN(N)C1=CC=N[N]1 + hydrogen atom ([H]),372.6
C-N,C[N]N + [c]1ccn[nH]1,369.3
N-H,CN([NH])c1ccn[nH]1 + hydrogen atom ([H]),332.9
C-N,methyl radical ([CH3]) + N[N]c1ccn[nH]1,246.3
N-N,C[N]c1ccn[nH]1 + amino radical ([NH2]),209.8

**CN(O)c1ccncn1**

bond,radicals formed,bond dissociation enthalpy (kJ/mol)
C-H,CN(O)c1[c]cncn1 + hydrogen atom ([H]),479.9
C-H,CN(O)c1ccn[c]n1 + hydrogen atom ([H]),453.5
C-H,CN(O)c1c[c]ncn1 + hydrogen atom ([H]),449.0
C-H,[CH2]N(O)c1ccncn1 + hydrogen atom ([H]),395.8
C-N,C[N]O + [c]1ccncn1,344.7
O-H,CN([O])c1ccncn1 + hydrogen atom ([H]),300.5
C-N,methyl radical ([CH3]) + O[N]c1ccncn1,265.4
N-O,C[N]c1ccncn1 + hydroxyl radical ([OH]),241.8

**CN(O)c1ncccn1**

bond,radicals formed,bond dissociation enthalpy (kJ/mol)
C-H,CN(O)c1nc[c]cn1 + hydrogen atom ([H]),486.4
C-H,CN(O)c1n[c]ccn1 + hydrogen atom ([H]),445.9
C-H,[CH2]N(O)c1ncccn1 + hydrogen atom ([H]),384.6
C-N,C[N]O + [c]1ncccn1,359.3
O-H,CN([O])c1ncccn1 + hydrogen atom ([H]),321.6
C-N,methyl radical ([CH3]) + O[N]c1ncccn1,278.6
N-O,C[N]c1ncccn1 + hydroxyl radical ([OH]),257.4

**CN1C2CCCCCC21**

bond,radicals formed,bond dissociation enthalpy (kJ/mol)
C-H,CN1[C]2CCCCCC21 + hydrogen atom ([H]),429.3
C-H,CN1C2C[CH]CCCC21 + hydrogen atom ([H]),412.4
C-H,CN1C2CC[CH]CCC21 + hydrogen atom ([H]),410.2
C-H,[CH2]N1C2CCCCCC21 + hydrogen atom ([H]),400.2
C-H,CN1C2[CH]CCCCC21 + hydrogen atom ([H]),397.7
C-N,methyl radical ([CH3]) + C1CCC2[N]C2CC1,331.2

**CN1CC1CO**

bond,radicals formed,bond dissociation enthalpy (kJ/mol)
O-H,CN1CC1C[O] + hydrogen atom ([H]),449.8
C-H,CN1C[C]1CO + hydrogen atom ([H]),444.5
C-H,CN1[CH]C1CO + hydrogen atom ([H]),440.8
C-H,[CH2]N1CC1CO + hydrogen atom ([H]),403.5
C-C,CN1[CH]C1 + [CH2]O,397.2
C-O,[CH2]C1CN1C + hydroxyl radical ([OH]),393.3
C-H,CN1CC1[CH]O + hydrogen atom ([H]),385.6
C-N,methyl radical ([CH3]) + OCC1C[N]1,334.4